# Calculated conformers (gas phase, atoms numbered as in the SMILES, hydrogens last, ±0.004 eV)

## CN(C)C[C@H](Br)S(C)(=O)=O

conformer: shape | relative energy (eV)
- 1: C1-N2-C4-C5 -108°; N2-C4-C5-Br6 66°; C4-C5-S7-C8 79° | 0.000
- 2: C1-N2-C4-C5 164°; N2-C4-C5-Br6 -64°; C4-C5-S7-C8 176° | 0.020
- 3: C1-N2-C4-C5 170°; N2-C4-C5-Br6 -59°; C4-C5-S7-C8 67° | 0.056
- 4: C1-N2-C4-C5 -68°; N2-C4-C5-Br6 -97°; C4-C5-S7-C8 180° | 0.065

## CN(C)C[C@H](Br)c1ccc([N+](=O)[O-])cc1

- 1: C1-N2-C4-C5 -166°; N2-C4-C5-Br6 180°; C4-C5-C7-C8 60°; C9-C10-N11-O12 -1° | 0.000
- 2: C1-N2-C4-C5 -171°; N2-C4-C5-Br6 175°; C4-C5-C7-C8 -145°; C9-C10-N11-O12 180° | 0.008
- 3: C1-N2-C4-C5 136°; N2-C4-C5-Br6 -173°; C4-C5-C7-C8 -107°; C9-C10-N11-O12 -1° | 0.020
- 4: C1-N2-C4-C5 -67°; N2-C4-C5-Br6 -59°; C4-C5-C7-C8 66°; C9-C10-N11-O12 1° | 0.038
- 5: C1-N2-C4-C5 59°; N2-C4-C5-Br6 -172°; C4-C5-C7-C8 -122°; C9-C10-N11-O12 178° | 0.049

## COC(=O)[C@H](Br)CC(C)(C)C

- 1: C1-O2-C3-O4 -2°; O2-C3-C5-Br6 -94°; C3-C5-C7-C8 -80°; C5-C7-C8-C9 -67° | 0.000
- 2: C1-O2-C3-O4 1°; O2-C3-C5-Br6 75°; C3-C5-C7-C8 -71°; C5-C7-C8-C9 -178° | 0.019
- 3: C1-O2-C3-O4 3°; O2-C3-C5-Br6 74°; C3-C5-C7-C8 -149°; C5-C7-C8-C9 -56° | 0.099

## COC(=O)[C@H](Br)CC(N)=O

- 1: C1-O2-C3-O4 0°; O2-C3-C5-Br6 -84°; C3-C5-C7-C8 -65°; C5-C7-C8-N9 168°; C7-C8-N9-H17 -14° | 0.000
- 2: C1-O2-C3-O4 -3°; O2-C3-C5-Br6 -80°; C3-C5-C7-C8 -70°; C5-C7-C8-N9 101°; C7-C8-N9-H17 -171° | 0.011
- 3: C1-O2-C3-O4 -3°; O2-C3-C5-Br6 -78°; C3-C5-C7-C8 -172°; C5-C7-C8-N9 -140°; C7-C8-N9-H17 176° | 0.047
- 4: C1-O2-C3-O4 -3°; O2-C3-C5-Br6 -76°; C3-C5-C7-C8 82°; C5-C7-C8-N9 -67°; C7-C8-N9-H17 8°; hydrogen bond N9-H···O4 1.98 Å | 0.085

## COC(=O)[C@H](Br)CC1CCC1

- 1: C1-O2-C3-O4 -3°; O2-C3-C5-Br6 -89°; C3-C5-C7-C8 -68°; C5-C7-C8-C9 -172° | 0.000
- 2: C1-O2-C3-O4 -3°; O2-C3-C5-Br6 -82°; C3-C5-C7-C8 -176°; C5-C7-C8-C9 168° | 0.011
- 3: C1-O2-C3-O4 1°; O2-C3-C5-Br6 70°; C3-C5-C7-C8 -63°; C5-C7-C8-C9 74° | 0.016
- 4: C1-O2-C3-O4 2°; O2-C3-C5-Br6 74°; C3-C5-C7-C8 -61°; C5-C7-C8-C9 -67° | 0.018
- 5: C1-O2-C3-O4 -4°; O2-C3-C5-Br6 -83°; C3-C5-C7-C8 -175°; C5-C7-C8-C9 171° | 0.051

## COC(=O)[C@H](Br)C[C@H]1CO1

- 1: C1-O2-C3-O4 -3°; O2-C3-C5-Br6 -82°; C3-C5-C7-C8 -66°; C5-C7-C8-C9 -135° | 0.000
- 2: C1-O2-C3-O4 -3°; O2-C3-C5-Br6 -89°; C3-C5-C7-C8 -68°; C5-C7-C8-C9 97° | 0.043
- 3: C1-O2-C3-O4 3°; O2-C3-C5-Br6 84°; C3-C5-C7-C8 -62°; C5-C7-C8-C9 -139° | 0.060
- 4: C1-O2-C3-O4 -4°; O2-C3-C5-Br6 -86°; C3-C5-C7-C8 -178°; C5-C7-C8-C9 87° | 0.069
- 5: C1-O2-C3-O4 2°; O2-C3-C5-Br6 70°; C3-C5-C7-C8 -62°; C5-C7-C8-C9 93° | 0.072